Calculated positions (Å) and forces (eV/Å, ±0.009), a distorted molecule. Atoms in the order of the SMILES, hydrogens last

C#CCc1cccc(CC=C)c1

Energy above the relaxed shape: 0.266 eV

Positions:
C1 1.263 2.850 -2.450
C2 0.714 2.861 -1.378
C3 0.152 2.814 -0.065
C4 -0.194 1.492 0.512
C5 -1.142 1.351 1.523
C6 -1.363 0.112 2.111
C7 -0.637 -0.997 1.691
C8 0.313 -0.876 0.681
C9 1.069 -2.079 0.193
C10 0.380 -2.838 -0.911
C11 -0.788 -2.516 -1.463
C12 0.523 0.373 0.097
H13 1.743 2.844 -3.396
H14 0.673 3.442 0.622
H15 -0.892 3.399 -0.156
H16 -1.709 2.214 1.852
H17 -2.101 0.010 2.893
H18 -0.813 -1.964 2.146
H19 2.058 -1.773 -0.162
H20 1.249 -2.763 1.026
H21 0.906 -3.719 -1.266
H22 -1.346 -1.647 -1.142
H23 -1.211 -3.119 -2.253
H24 1.250 0.475 -0.697

Forces:
C1 -0.009 0.020 -0.067
C2 0.823 -0.315 -0.564
C3 -4.010 2.040 -0.184
C4 0.602 -0.863 0.128
C5 -0.039 0.163 -0.007
C6 0.014 0.023 -0.065
C7 0.000 -0.046 0.024
C8 0.009 -0.015 -0.080
C9 0.020 0.002 -0.027
C10 0.002 -0.023 -0.001
C11 0.013 0.011 0.016
C12 -0.119 -0.280 0.145
H13 -0.042 0.031 -0.035
H14 0.759 0.264 0.524
H15 1.966 -1.045 0.183
H16 0.024 -0.008 -0.008
H17 -0.008 0.009 0.006
H18 0.007 0.025 -0.008
H19 -0.024 -0.004 0.012
H20 0.000 -0.017 0.013
H21 -0.006 0.021 0.006
H22 -0.006 0.002 -0.001
H23 -0.002 -0.007 -0.012
H24 0.025 0.008 0.003